# Electron affinities of radicals, computed (isolated molecules, 298.15 K, ±2 kJ/mol)

radical: anion, electron affinity (kJ/mol)
- COC(=O)[CH]Cc1cccc(C(C)C)c1: COC(=O)[CH-]Cc1cccc(C(C)C)c1, 175.9
- c1cc2c(nn1)OC[N]2: c1cc2c(nn1)OC[N-]2, 239.4
- [O]C(=O)c1csc(C(=O)O)n1: O=C([O-])c1csc(C(=O)O)n1, 403.1
- [O]C(=O)c1nc(C(=O)O)cs1: O=C(O)c1csc(C(=O)[O-])n1, 436.1